Bond strengths of C#CC1CN(SC)CCO1 (computed, isolated molecules, 298.15 K, machine-learned potential, ±2 kJ/mol):

{"bond": "C-S", "radicals_formed": "C#CC1CN([S])CCO1 + [CH3]", "bond_dissociation_enthalpy_kj_per_mol": 246}
{"bond": "N-S", "radicals_formed": "C#CC1C[N]CCO1 + C[S]", "bond_dissociation_enthalpy_kj_per_mol": 260}
{"bond": "C-H", "radicals_formed": "C#C[C]1CN(SC)CCO1 + [H]", "bond_dissociation_enthalpy_kj_per_mol": 364}
{"bond": "C-H", "radicals_formed": "C#CC1CN(SC)[CH]CO1 + [H]", "bond_dissociation_enthalpy_kj_per_mol": 393}
{"bond": "C-H", "radicals_formed": "C#CC1CN(S[CH2])CCO1 + [H]", "bond_dissociation_enthalpy_kj_per_mol": 395}
{"bond": "C-H", "radicals_formed": "C#CC1[CH]N(SC)CCO1 + [H]", "bond_dissociation_enthalpy_kj_per_mol": 396}
{"bond": "C-H", "radicals_formed": "C#CC1CN(SC)C[CH]O1 + [H]", "bond_dissociation_enthalpy_kj_per_mol": 409}
{"bond": "C-C", "radicals_formed": "[C]#C + CSN1C[CH]OCC1", "bond_dissociation_enthalpy_kj_per_mol": 506}
{"bond": "C-H", "radicals_formed": "[C]#CC1CN(SC)CCO1 + [H]", "bond_dissociation_enthalpy_kj_per_mol": 558}